**Calculated hydrolysis of the C(=O)-N bond with O by substituent (isolated molecules, 298.15 K, ±3 kJ/mol)**

| substituent | molecule | product | reaction enthalpy (kJ/mol) |
| --- | --- | --- | --- |
| chloromethyl | COCCN(C=O)CCCl | COCCNCCCl + O=CO | 35 |
| 4-nitrophenyl | COCCN(C=O)Cc1ccc([N+](=O)[O-])cc1 | COCCNCc1ccc([N+](=O)[O-])cc1 + O=CO | 36 |
| 4-fluorophenyl | COCCN(C=O)Cc1ccc(F)cc1 | COCCNCc1ccc(F)cc1 + O=CO | 36 |
| H | COCCN(C)C=O | CNCCOC + O=CO | 38 |
| 4-methylphenyl | COCCN(C=O)Cc1ccc(C)cc1 | COCCNCc1ccc(C)cc1 + O=CO | 38 |
| ethyl | CCCN(C=O)CCOC | CCCNCCOC + O=CO | 38 |
| hydroxy | COCCN(C=O)CO | COCCNCO + O=CO | 45 |
| aminomethyl | COCCN(C=O)CCN | COCCNCCN + O=CO | 46 |